**Computed bond dissociation enthalpies of CS(=O)(=O)C1NC1C=O (gas phase, 298.15 K, machine-learned potential, ±2 kJ/mol)**

bond,radicals formed,bond dissociation enthalpy (kJ/mol)
C-H,CS(=O)(=O)[C]1NC1C=O + [H],440.9
C-H,[CH2]S(=O)(=O)C1NC1C=O + [H],437.7
C-H,CS(=O)(=O)C1N[C]1C=O + [H],413.4
N-H,CS(=O)(=O)C1[N]C1C=O + [H],409.9
C-H,CS(=O)(=O)C1NC1[C]=O + [H],386.3
C-C,CS(=O)(=O)C1[CH]N1 + [CH]=O,376.1
C-S,C[S](=O)=O + O=CC1[CH]N1,314.2
C-S,[CH3] + O=CC1NC1[S](=O)=O,307.8